**Bonds broken and formed, calculated (gas phase, 298.15 K, bond dissociation enthalpies in kJ/mol, from a machine-learned potential, ±2 kJ/mol)**

C#CCC(=O)C=C + chloromethane, CCl -> ethylacetylene, C#CCC + C=CC(=O)Cl
Broken: C-C in C#CCC(=O)C=C 296.2, C-Cl in chloromethane, CCl 349.7
Formed: C-C in ethylacetylene, C#CCC 330.1, C-Cl in C=CC(=O)Cl 349.8
ΔH = 645.9 - 679.9 = -34.0 kJ/mol

C#CCC(=O)C=CCF + hydrogen peroxide, OO -> hydroxymethylacetylene, C#CCO + O=C(O)C=CCF
Broken: C-C in C#CCC(=O)C=CCF 298.7, O-O in hydrogen peroxide, OO 209.5
Formed: C-O in hydroxymethylacetylene, C#CCO 337.1, C-O in O=C(O)C=CCF 456.7
ΔH = 508.2 - 793.8 = -285.6 kJ/mol

C#CCC=CC(=O)CN + bromine, BrBr -> C#CCC=CC(=O)CBr + NBr
Broken: C-N in C#CCC=CC(=O)CN 336.0, Br-Br in bromine, BrBr 192.5
Formed: C-Br in C#CCC=CC(=O)CBr 260.4, N-Br in NBr 217.8
ΔH = 528.5 - 478.2 = 50.3 kJ/mol

C=CC(=O)CCC(C)=O + hydrogen, [H][H] -> C=CC(C)=O + acetone, CC(C)=O
Broken: C-C in C=CC(=O)CCC(C)=O 338.0, H-H in hydrogen, [H][H] 435.4
Formed: C-H in C=CC(C)=O 405.1, C-H in acetone, CC(C)=O 403.2
ΔH = 773.4 - 808.3 = -34.9 kJ/mol

C=CC(=O)CCCl + water, O -> C=CC(=O)C(O)CCl + hydrogen, [H][H]
Broken: C-H in C=CC(=O)CCCl 389.0, O-H in water, O 496.4
Formed: C-O in C=CC(=O)C(O)CCl 370.2, H-H in hydrogen, [H][H] 435.4
ΔH = 885.4 - 805.6 = 79.8 kJ/mol